# Computed reaction enthalpies from bond strengths (isolated molecules, 298.15 K, bond dissociation enthalpies in kJ/mol, from a machine-learned potential, ±2 kJ/mol)

CC(C)C1CCCO1 + O (water) → CC(C)(O)C1CCCO1 + [H][H] (hydrogen)
Broken: C-H in CC(C)C1CCCO1 409, O-H in O (water) 496
Formed: C-O in CC(C)(O)C1CCCO1 413, H-H in [H][H] (hydrogen) 435
ΔH = 905 - 848 = 57 kJ/mol

CN(C)C1CCCO1 + Cl (hydrogen chloride) → CN(C)C1CC(Cl)CO1 + [H][H] (hydrogen)
Broken: C-H in CN(C)C1CCCO1 411, Cl-H in Cl (hydrogen chloride) 431
Formed: C-Cl in CN(C)C1CC(Cl)CO1 347, H-H in [H][H] (hydrogen) 435
ΔH = 842 - 782 = 60 kJ/mol